Geometry (calculated, gas phase, Å, at the energy minimum)

14
C2H2BF3N4O2
H -2.5454 -2.0115 -2.0075
B -0.9578 -1.7190 -0.9599
C 0.7835 2.4529 1.0101
C 0.5893 1.0290 0.5839
N -0.4295 0.6081 -0.1330
N 0.9773 -1.0317 0.3804
F -0.2027 3.2197 0.5664
O -2.0762 -1.3010 -1.5660
H 0.3107 -3.0943 -0.4659
N -0.1551 -0.6886 -0.2425
N 1.4635 0.0460 0.9103
F 1.9329 2.9328 0.5383
O -0.5120 -2.9873 -0.9529
F 0.8213 2.5450 2.3384

Structure: OB(O)n1nnc(C(F)(F)F)n1

21
C6H5BBrN3O4S
O -1.3555 0.5102 4.0238
H 1.8098 -1.6632 -2.7762
S 1.0913 0.2569 -3.9049
C 0.9106 -0.7508 -1.3835
C -0.2642 1.3433 -1.7263
N -1.4217 1.7194 1.5742
O 0.9782 -1.8370 0.7425
N -1.3650 2.1674 0.3783
C 0.5067 0.3085 -2.2349
O 1.6553 -1.7950 -1.8283
C -0.2022 0.2428 0.4551
N -0.7253 0.5374 1.6838
H -1.7655 1.3267 3.7233
B -0.7032 -0.1127 3.0243
O -0.0649 -1.2714 3.2431
H 1.4954 -2.4426 0.1989
H -0.0555 -0.1460 -4.4691
Br -0.8593 2.7671 -2.7795
C -0.6150 1.2901 -0.3748
H 0.3767 -1.6498 2.4746
C 0.5732 -0.8012 -0.0445

Structure: OB(O)n1nnc2c(Br)c(S)c(O)c(O)c21